# Computed bonds broken and formed (gas phase, 298.15 K, bond dissociation enthalpies in kJ/mol, machine-learned potential, ±2 kJ/mol)

COc1ccnc(F)n1 + chloromethane, CCl → methane, C + COc1nc(F)ncc1Cl; broken H-C in COc1ccnc(F)n1 492, C-Cl in chloromethane, CCl 350; formed H-C in methane, C 438, C-Cl in COc1nc(F)ncc1Cl 408; ΔH 842 - 846 = -4 kJ/mol

C#CCCC + hydrogen peroxide, OO → C#CCC(C)O + water, O; broken C-H in C#CCCC 417, O-O in hydrogen peroxide, OO 210; formed C-O in C#CCC(C)O 408, H-O in water, O 496; ΔH 627 - 904 = -277 kJ/mol